A relaxed molecule, calculated positions (Å). Atoms in the order of the SMILES, hydrogens last

C=C/C=C(\C(=O)CC)c1ccccc1:

28
C=C/C=C(\C(=O)CC)c1ccccc1
C 3.235 -0.647 -2.825
C 2.148 -0.951 -2.100
C 1.440 0.065 -1.344
C 0.329 -0.092 -0.592
C -0.329 -1.432 -0.442
O -0.415 -2.211 -1.370
C -0.837 -1.790 0.939
C -1.264 -3.242 1.048
C -0.234 1.055 0.155
C -1.606 1.327 0.099
C -2.140 2.422 0.765
C -1.312 3.261 1.504
C 0.051 3.000 1.571
C 0.586 1.905 0.902
H 3.762 -1.402 -3.389
H 3.610 0.367 -2.874
H 1.771 -1.961 -2.080
H 1.871 1.062 -1.386
H -1.663 -1.118 1.181
H -0.050 -1.544 1.657
H -2.045 -3.470 0.326
H -1.640 -3.452 2.047
H -0.428 -3.909 0.846
H -2.251 0.686 -0.487
H -3.200 2.624 0.702
H -1.729 4.112 2.026
H 0.699 3.643 2.150
H 1.644 1.692 0.970

Double bonds: C1=C2, C3=C4, C5=O6
Aromatic bonds: C9:C10, C9:C14, C10:C11, C11:C12, C12:C13, C13:C14

C3=C4 Z: C2 and C5 on the same side